**Calculated effects of one substituent (isolated molecules, 298.15 K, ±0.02 eV)**

**Bond dissociation enthalpy**

substituent: molecule, product, bond dissociation enthalpy (eV)
amino: CCC(C)N, [CH2]CC(C)N + [H], 4.370
benzyl: CCC(C)Cc1ccccc1, [CH2]CC(C)Cc1ccccc1 + [H], 4.374
cyclopropyl: CCC(C)C1CC1, [CH2]CC(C)C1CC1 + [H], 4.375
isopropyl: CCC(C)C(C)C, [CH2]CC(C)C(C)C + [H], 4.383
ethyl: CCC(C)CC, [CH2]CC(C)CC + [H], 4.386
phosphono: CCC(C)P(=O)(O)O, [CH2]CC(C)P(=O)(O)O + [H], 4.386
methyl: CCC(C)C, [CH2]CC(C)C + [H], 4.388
trifluoromethyl: CCC(C)C(F)(F)F, [CH2]CC(C)C(F)(F)F + [H], 4.390
methylthio: CCC(C)SC, [CH2]CC(C)SC + [H], 4.391
nitroamino: CCC(C)N[N+](=O)[O-], [CH2]CC(C)N[N+](=O)[O-] + [H], 4.392
methylsulfonyl: CCC(C)S(C)(=O)=O, [CH2]CC(C)S(C)(=O)=O + [H], 4.400
ethynyl: C#CC(C)CC, C#CC(C)C[CH2] + [H], 4.404
carboxy: CCC(C)C(=O)O, [CH2]CC(C)C(=O)O + [H], 4.409
methoxycarbonyl: CCC(C)C(=O)OC, [CH2]CC(C)C(=O)OC + [H], 4.410
fluoro: CCC(C)F, [CH2]CC(C)F + [H], 4.410
chloro: CCC(C)Cl, [CH2]CC(C)Cl + [H], 4.412
bromo: CCC(C)Br, [CH2]CC(C)Br + [H], 4.414
nitrosooxy: CCC(C)ON=O, [CH2]CC(C)ON=O + [H], 4.415
carbamoyl: CCC(C)C(N)=O, [CH2]CC(C)C(N)=O + [H], 4.415
nitro: CCC(C)[N+](=O)[O-], [CH2]CC(C)[N+](=O)[O-] + [H], 4.427

substituent: molecule, product, bond dissociation enthalpy (eV)
vinyl: C=CCNC(=O)OCCC, C=C[CH]NC(=O)OCCC + [H], 3.429
formyl: CCCOC(=O)NCC=O, CCCOC(=O)N[CH]C=O + [H], 3.431
ethynyl: C#CCNC(=O)OCCC, C#C[CH]NC(=O)OCCC + [H], 3.554
methoxycarbonyl: CCCOC(=O)NCC(=O)OC, CCCOC(=O)N[CH]C(=O)OC + [H], 3.622
methylthio: CCCOC(=O)NCSC, CCCOC(=O)N[CH]SC + [H], 3.994
aminomethyl: CCCOC(=O)NCCN, CCCOC(=O)N[CH]CN + [H], 4.013
cyclopropyl: CCCOC(=O)NCC1CC1, CCCOC(=O)N[CH]C1CC1 + [H], 4.037
methylsulfonyl: CCCOC(=O)NCS(C)(=O)=O, CCCOC(=O)N[CH]S(C)(=O)=O + [H], 4.058
H: CCCOC(=O)NC, [CH2]NC(=O)OCCC + [H], 4.072
hydroxymethyl: CCCOC(=O)NCCO, CCCOC(=O)N[CH]CO + [H], 4.078
dimethylamino: CCCOC(=O)NCN(C)C, CCCOC(=O)N[CH]N(C)C + [H], 4.083
benzyl: CCCOC(=O)NCCc1ccccc1, CCCOC(=O)N[CH]Cc1ccccc1 + [H], 4.087
amino: CCCOC(=O)NCN, CCCOC(=O)N[CH]N + [H], 4.093
trifluoromethyl: CCCOC(=O)NCC(F)(F)F, CCCOC(=O)N[CH]C(F)(F)F + [H], 4.117
tert-butyl: CCCOC(=O)NCC(C)(C)C, CCCOC(=O)N[CH]C(C)(C)C + [H], 4.128
methoxy: CCCOC(=O)NCOC, CCCOC(=O)N[CH]OC + [H], 4.151
bromo: CCCOC(=O)NCBr, CCCOC(=O)N[CH]Br + [H], 4.167
hydroxy: CCCOC(=O)NCO, CCCOC(=O)N[CH]O + [H], 4.204
acetamido: CCCOC(=O)NCNC(C)=O, CCCOC(=O)N[CH]NC(C)=O + [H], 4.263
acetoxy: CCCOC(=O)NCOC(C)=O, CCCOC(=O)N[CH]OC(C)=O + [H], 4.287

**Proton affinity**

substituent: molecule, product, proton affinity (eV)
nitro: O=[N+]([O-])c1ccncc1Br, O=[N+]([O-])c1cc[nH+]cc1Br, 8.954
methylsulfonyl: CS(=O)(=O)c1ccncc1Br, CS(=O)(=O)c1cc[nH+]cc1Br, 9.153
formyl: O=Cc1ccncc1Br, O=Cc1cc[nH+]cc1Br, 9.209
chloro: Clc1ccncc1Br, Clc1cc[nH+]cc1Br, 9.342
carbamoyl: NC(=O)c1ccncc1Br, NC(=O)c1cc[nH+]cc1Br, 9.349
bromo: Brc1ccncc1Br, Brc1cc[nH+]cc1Br, 9.362
methoxycarbonyl: COC(=O)c1ccncc1Br, COC(=O)c1cc[nH+]cc1Br, 9.399
H: Brc1cccnc1, Brc1ccc[nH+]c1, 9.419
acetoxy: CC(=O)Oc1ccncc1Br, CC(=O)Oc1cc[nH+]cc1Br, 9.589
methylthio: CSc1ccncc1Br, CSc1cc[nH+]cc1Br, 9.602
methyl: Cc1ccncc1Br, Cc1cc[nH+]cc1Br, 9.606
hydroxy: Oc1ccncc1Br, Oc1cc[nH+]cc1Br, 9.607
phenyl: Brc1cnccc1-c1ccccc1, Brc1c[nH+]ccc1-c1ccccc1, 9.623
tert-butyl: CC(C)(C)c1ccncc1Br, CC(C)(C)c1cc[nH+]cc1Br, 9.684
isopropyl: CC(C)c1ccncc1Br, CC(C)c1cc[nH+]cc1Br, 9.696
aminomethyl: NCc1ccncc1Br, NCc1cc[nH+]cc1Br, 9.723
cyclopropyl: Brc1cnccc1C1CC1, Brc1c[nH+]ccc1C1CC1, 9.755
methoxy: COc1ccncc1Br, COc1cc[nH+]cc1Br, 9.778
acetamido: CC(=O)Nc1ccncc1Br, CC(=O)Nc1cc[nH+]cc1Br, 9.793
amino: Nc1ccncc1Br, Nc1cc[nH+]cc1Br, 9.973